## Conformers, calculated (gas phase, atoms numbered as in the SMILES, hydrogens last, from a machine-learned potential, ±0.1 kcal/mol)

### O=C(NCCO)NCCO

| conformer | shape | relative energy (kcal/mol) |
| --- | --- | --- |
| 1 | O1-C2-N3-C4 -5°; C2-N3-C4-C5 75°; N3-C4-C5-O6 -80°; C4-C5-O6-H16 33°; O1-C2-N7-C8 -5°; hydrogen bond O6-H···O1 1.88 Å; hydrogen bond O10-H···O1 1.88 Å | 0.00 |
| 2 | O1-C2-N3-C4 156°; C2-N3-C4-C5 99°; N3-C4-C5-O6 -72°; C4-C5-O6-H16 165°; O1-C2-N7-C8 9°; hydrogen bond N7-H···O6 1.99 Å; hydrogen bond O10-H···O1 1.84 Å | 0.35 |
| 3 | O1-C2-N3-C4 -169°; C2-N3-C4-C5 -94°; N3-C4-C5-O6 68°; C4-C5-O6-H16 171°; O1-C2-N7-C8 -18°; hydrogen bond N7-H···O6 2.11 Å; hydrogen bond O10-H···O6 2.23 Å | 1.30 |
| 4 | O1-C2-N3-C4 -158°; C2-N3-C4-C5 -98°; N3-C4-C5-O6 71°; C4-C5-O6-H16 -166°; O1-C2-N7-C8 -8°; hydrogen bond N7-H···O6 2.00 Å | 1.81 |
| 5 | O1-C2-N3-C4 -11°; C2-N3-C4-C5 175°; N3-C4-C5-O6 57°; C4-C5-O6-H16 70°; O1-C2-N7-C8 -14° | 2.37 |

### CN[C@@H]1c2nc[nH]c2[C@@H](OC)[C@@H]2O[C@@H](SC)C[C@@H]21

| conformer | shape | relative energy (kcal/mol) |
| --- | --- | --- |
| 1 | C1-N2-C3-C4 -69°; C8-C9-O10-C11 60°; O13-C14-S15-C16 -65° | 0.00 |
| 2 | C1-N2-C3-C4 52°; C8-C9-O10-C11 -170°; O13-C14-S15-C16 -61° | 1.17 |
| 3 | C1-N2-C3-C4 -163°; C8-C9-O10-C11 -169°; O13-C14-S15-C16 -166° | 1.79 |
| 4 | C1-N2-C3-C4 -79°; C8-C9-O10-C11 -170°; O13-C14-S15-C16 -57° | 2.27 |
| 5 | C1-N2-C3-C4 -76°; C8-C9-O10-C11 -169°; O13-C14-S15-C16 -57° | 3.18 |

### CN[C@@H]1c2nc[nH]c2[C@@H](OC)[C@@H]2O[C@@H](SC)C[C@H]21

| conformer | shape | relative energy (kcal/mol) |
| --- | --- | --- |
| 1 | C1-N2-C3-C4 -156°; C8-C9-O10-C11 -171°; O13-C14-S15-C16 -63° | 0.00 |
| 2 | C1-N2-C3-C4 -77°; C8-C9-O10-C11 -171°; O13-C14-S15-C16 -63° | 0.83 |
| 3 | C1-N2-C3-C4 55°; C8-C9-O10-C11 -169°; O13-C14-S15-C16 59° | 2.06 |
| 4 | C1-N2-C3-C4 -79°; C8-C9-O10-C11 -170°; O13-C14-S15-C16 58° | 2.50 |

### CN[C@@H]1c2nc[nH]c2[C@@H](OC)[C@@H]2O[C@H](SC)C[C@@H]21

| conformer | shape | relative energy (kcal/mol) |
| --- | --- | --- |
| 1 | C1-N2-C3-C4 -162°; C8-C9-O10-C11 -167°; O13-C14-S15-C16 62° | 0.00 |
| 2 | C1-N2-C3-C4 -79°; C8-C9-O10-C11 -168°; O13-C14-S15-C16 62° | 1.52 |
| 3 | C1-N2-C3-C4 43°; C8-C9-O10-C11 -168°; O13-C14-S15-C16 62° | 2.70 |
| 4 | C1-N2-C3-C4 -161°; C8-C9-O10-C11 -169°; O13-C14-S15-C16 -64° | 2.90 |

### COc1ccc([C@@H]2O[C@@H]2C(N)=O)cc1

| conformer | shape | relative energy (kcal/mol) |
| --- | --- | --- |
| 1 | C1-O2-C3-C4 -180°; C5-C6-C7-O8 -48°; O8-C9-C10-N11 3°; C9-C10-N11-H22 -172° | 0.00 |
| 2 | C1-O2-C3-C4 179°; C5-C6-C7-O8 133°; O8-C9-C10-N11 2°; C9-C10-N11-H22 -172° | 0.19 |
| 3 | C1-O2-C3-C4 -179°; C5-C6-C7-O8 -167°; O8-C9-C10-N11 -171°; C9-C10-N11-H22 171° | 3.78 |
| 4 | C1-O2-C3-C4 1°; C5-C6-C7-O8 -165°; O8-C9-C10-N11 -173°; C9-C10-N11-H22 171° | 4.10 |

### c1ccc(C[C@@H]2O[C@H]2C2CCC2)cc1

| conformer | shape | relative energy (kcal/mol) |
| --- | --- | --- |
| 1 | C3-C4-C5-C6 -115°; C4-C5-C6-O7 -80°; O7-C8-C9-C10 41° | 0.00 |
| 2 | C3-C4-C5-C6 88°; C4-C5-C6-O7 163°; O7-C8-C9-C10 41° | 0.00 |
| 3 | C3-C4-C5-C6 -77°; C4-C5-C6-O7 51°; O7-C8-C9-C10 -86° | 0.61 |
| 4 | C3-C4-C5-C6 87°; C4-C5-C6-O7 161°; O7-C8-C9-C10 -89° | 0.66 |
| 5 | C3-C4-C5-C6 -59°; C4-C5-C6-O7 166°; O7-C8-C9-C10 -84° | 0.77 |